## Bond dissociation enthalpies of C=Cc1cc(NC)cc(CN)c1C(F)(F)F (computed, isolated molecules, 298.15 K, ±0.6 kcal/mol)

bond	radicals formed	bond dissociation enthalpy (kcal/mol)
C-N	[CH2]c1cc(NC)cc(C=C)c1C(F)(F)F + [NH2]	74.4
C-N	C=Cc1cc([NH])cc(CN)c1C(F)(F)F + [CH3]	74.8
C-H	C=Cc1cc(NC)cc([CH]N)c1C(F)(F)F + [H]	80.8
N-H	C=Cc1cc([N]C)cc(CN)c1C(F)(F)F + [H]	90.8
C-H	[CH2]Nc1cc(C=C)c(C(F)(F)F)c(CN)c1 + [H]	91.7
C-C	C=Cc1cc(NC)c[c]c1C(F)(F)F + [CH2]N	92.2
N-H	C=Cc1cc(NC)cc(C[NH])c1C(F)(F)F + [H]	99.7
C-N	C=Cc1c[c]cc(CN)c1C(F)(F)F + C[NH]	102.5
C-H	C=[C]c1cc(NC)cc(CN)c1C(F)(F)F + [H]	102.5
C-C	C=Cc1[c]c(CN)cc(NC)c1 + F[C](F)F	106.4
C-C	[CH]=C + CNc1c[c]c(C(F)(F)F)c(CN)c1	111.4
C-H	[CH]=Cc1cc(NC)cc(CN)c1C(F)(F)F + [H]	111.7
C-H	C=Cc1[c]c(NC)cc(CN)c1C(F)(F)F + [H]	113.1
C-H	C=Cc1cc(NC)[c]c(CN)c1C(F)(F)F + [H]	113.3
C-F	C=Cc1cc(NC)cc(CN)c1[C](F)F + [F]	119.4